Deprotonation enthalpies (computed, isolated molecules, 298.15 K, ±2 kJ/mol)

**C=Cc1ccc2ccc(C(=O)O)nc2c1**

ion formed: atom; deprotonation enthalpy (kJ/mol)
C=Cc1ccc2ccc(C(=O)[O-])nc2c1: O; 1431

**COC(=O)CC(O)CC(N)=O**

COC(=O)CC(O)CC([NH-])=O: N; 1463
COC(=O)CC([O-])CC(N)=O: O; 1475
COC(=O)[CH-]C(O)CC(N)=O: C; 1485
COC(=O)CC(O)[CH-]C(N)=O: C; 1523

**C=Cc1oc(C=O)cc1C(C)=O**

C=Cc1oc(C=O)cc1C([CH2-])=O: C; 1476

**CC(=O)Nc1nccc(OC(C)=O)n1**

CC(=O)[N-]c1nccc(OC(C)=O)n1: N; 1429
[CH2-]C(=O)Oc1ccnc(NC(C)=O)n1: C; 1451
[CH2-]C(=O)Nc1nccc(OC(C)=O)n1: C; 1507

**C=CC(N)(C#N)CS(C)(=O)=O**

C=CC(N)(C#N)[CH-]S(C)(=O)=O: C; 1463
C=CC(N)(C#N)CS([CH2-])(=O)=O: C; 1475
C=CC([NH-])(C#N)CS(C)(=O)=O: N; 1494